Computed conformers (gas phase, atoms numbered as in the SMILES, hydrogens last, ±0.1 kcal/mol)

COc1n[nH]cc1[C@H](N)C[C@@H]1CC[C@H]2CCCC[C@H]2C1

conformer: shape | ΔE (kcal/mol)
- 1: C1-O2-C3-N4 1°; C6-C7-C8-N9 -120°; C7-C8-N9-H27 -60°; C7-C8-C10-C11 -55°; C8-C10-C11-C12 -62°; C10 on C11 equatorial; C15 on C14 equatorial; C18 on C19 axial; C13 on C14 axial; C20 on C19 equatorial | 0.00
- 2: C1-O2-C3-N4 -1°; C6-C7-C8-N9 2°; C7-C8-N9-H27 170°; C7-C8-C10-C11 -174°; C8-C10-C11-C12 -171°; C10 on C11 equatorial; C15 on C14 equatorial; C18 on C19 axial; C13 on C14 axial; C20 on C19 equatorial | 1.32
- 3: C1-O2-C3-N4 0°; C6-C7-C8-N9 -123°; C7-C8-N9-H27 -177°; C7-C8-C10-C11 179°; C8-C10-C11-C12 -179°; C10 on C11 equatorial; C15 on C14 equatorial; C18 on C19 axial; C13 on C14 axial; C20 on C19 equatorial | 1.62
- 4: C1-O2-C3-N4 1°; C6-C7-C8-N9 2°; C7-C8-N9-H27 172°; C7-C8-C10-C11 63°; C8-C10-C11-C12 -85°; C10 on C11 equatorial; C15 on C14 equatorial; C18 on C19 axial; C13 on C14 axial; C20 on C19 equatorial | 2.49
- 5: C1-O2-C3-N4 0°; C6-C7-C8-N9 14°; C7-C8-N9-H27 -67°; C7-C8-C10-C11 -164°; C8-C10-C11-C12 -77°; C10 on C11 equatorial; C15 on C14 equatorial; C18 on C19 axial; C13 on C14 axial; C20 on C19 equatorial | 2.96

C#CO/N=C(/[C@H]1CCC[C@H]1O)C(F)(F)F

- 1: C2-O3-N4-C5 -176°; N4-C5-C6-C7 -112°; C9-C10-O11-H25 175°; N4-C5-C12-F13 -58°; hydrogen bond O11-H···N4 2.10 Å | 0.00
- 2: C2-O3-N4-C5 -177°; N4-C5-C6-C7 -18°; C9-C10-O11-H25 -173°; N4-C5-C12-F13 -60° | 1.80
- 3: C2-O3-N4-C5 -179°; N4-C5-C6-C7 -2°; C9-C10-O11-H25 -68°; N4-C5-C12-F13 -60° | 1.82
- 4: C2-O3-N4-C5 -180°; N4-C5-C6-C7 -7°; C9-C10-O11-H25 52°; N4-C5-C12-F13 -59° | 1.86
- 5: C2-O3-N4-C5 -178°; N4-C5-C6-C7 -4°; C9-C10-O11-H25 -71°; N4-C5-C12-F13 -179° | 1.88

C#CO/N=C(\[C@H]1CCC[C@@H]1O)C(F)(F)F

- 1: C2-O3-N4-C5 -179°; N4-C5-C6-C7 -68°; C9-C10-O11-H25 68°; N4-C5-C12-F13 123° | 0.00
- 2: C2-O3-N4-C5 -179°; N4-C5-C6-C7 165°; C9-C10-O11-H25 -177°; N4-C5-C12-F13 1°; hydrogen bond O11-H···O3 2.28 Å | 0.12
- 3: C2-O3-N4-C5 179°; N4-C5-C6-C7 -57°; C9-C10-O11-H25 76°; N4-C5-C12-F13 -121° | 0.80
- 4: C2-O3-N4-C5 -173°; N4-C5-C6-C7 156°; C9-C10-O11-H25 -173°; N4-C5-C12-F13 18°; hydrogen bond O11-H···O3 2.28 Å | 1.28

C=C[C@H](O/C=C\c1ccc(C#N)cc1)[S@](C)=O

- 1: C1-C2-C3-O4 -161°; C2-C3-O4-C5 163°; C3-O4-C5-C6 165°; C5-C6-C7-C8 -172°; C2-C3-S15-C16 53° | 0.00
- 2: C1-C2-C3-O4 0°; C2-C3-O4-C5 84°; C3-O4-C5-C6 -175°; C5-C6-C7-C8 172°; C2-C3-S15-C16 60° | 0.17
- 3: C1-C2-C3-O4 -130°; C2-C3-O4-C5 158°; C3-O4-C5-C6 -176°; C5-C6-C7-C8 -4°; C2-C3-S15-C16 -67° | 0.60
- 4: C1-C2-C3-O4 28°; C2-C3-O4-C5 164°; C3-O4-C5-C6 179°; C5-C6-C7-C8 -168°; C2-C3-S15-C16 -60° | 0.67
- 5: C1-C2-C3-O4 -127°; C2-C3-O4-C5 71°; C3-O4-C5-C6 -178°; C5-C6-C7-C8 -168°; C2-C3-S15-C16 175° | 1.44

C=C[C@H](O/C=C\c1ccc(C#N)cc1)[S@@](C)=O

- 1: C1-C2-C3-O4 -1°; C2-C3-O4-C5 161°; C3-O4-C5-C6 172°; C5-C6-C7-C8 177°; C2-C3-S15-C16 76° | 0.00
- 2: C1-C2-C3-O4 -1°; C2-C3-O4-C5 162°; C3-O4-C5-C6 166°; C5-C6-C7-C8 4°; C2-C3-S15-C16 76° | 0.04
- 3: C1-C2-C3-O4 -159°; C2-C3-O4-C5 163°; C3-O4-C5-C6 172°; C5-C6-C7-C8 -172°; C2-C3-S15-C16 67° | 0.81
- 4: C1-C2-C3-O4 3°; C2-C3-O4-C5 91°; C3-O4-C5-C6 154°; C5-C6-C7-C8 -30°; C2-C3-S15-C16 71° | 1.77
- 5: C1-C2-C3-O4 -147°; C2-C3-O4-C5 86°; C3-O4-C5-C6 155°; C5-C6-C7-C8 158°; C2-C3-S15-C16 64° | 2.63

Cc1ccc(-c2ccc(C(=O)O)o2)cc1

- 1: C4-C5-C6-C7 -180°; C8-C9-C10-O11 179°; C9-C10-O12-H23 180° | 0.00
- 2: C4-C5-C6-C7 0°; C8-C9-C10-O11 0°; C9-C10-O12-H23 -180° | 0.08
- 3: C4-C5-C6-C7 179°; C8-C9-C10-O11 0°; C9-C10-O12-H23 0° | 2.25
- 4: C4-C5-C6-C7 0°; C8-C9-C10-O11 -180°; C9-C10-O12-H23 0° | 5.47